## Proton affinities (calculated, isolated molecules, 298.15 K, ±2 kJ/mol)

### NCC=CC=NC(=O)O

| ion formed | atom | proton affinity (kJ/mol) |
| --- | --- | --- |
| NCC=CC=[NH+]C(=O)O | N | 939.3 |
| [NH3+]CC=CC=NC(=O)O | N | 891.8 |
| NCC=CC=NC(O)=[OH+] | O | 866.9 |

### NCC=CC=NC(F)(F)F

| ion formed | atom | proton affinity (kJ/mol) |
| --- | --- | --- |
| [NH3+]CC=CC=NC(F)(F)F | N | 926.3 |
| NCC=CC=[NH+]C(F)(F)F | N | 887.4 |

### NN=CC=Cc1ccc(C(F)(F)F)cc1

| ion formed | atom | proton affinity (kJ/mol) |
| --- | --- | --- |
| N[NH+]=CC=Cc1ccc(C(F)(F)F)cc1 | N | 903.5 |
| [NH3+]N=CC=Cc1ccc(C(F)(F)F)cc1 | N | 869.6 |

### Nc1ccc(C=CC=NC=O)cc1

| ion formed | atom | proton affinity (kJ/mol) |
| --- | --- | --- |
| Nc1ccc(C=CC=[NH+]C=O)cc1 | N | 993.3 |
| Nc1ccc(C=CC=NC=[OH+])cc1 | O | 949.4 |
| [NH3+]c1ccc(C=CC=NC=O)cc1 | N | 866.4 |

### Nc1ccc(C=CC=NCO)cc1

| ion formed | atom | proton affinity (kJ/mol) |
| --- | --- | --- |
| Nc1ccc(C=CC=[NH+]CO)cc1 | N | 1005.2 |
| [NH3+]c1ccc(C=CC=NCO)cc1 | N | 871.1 |
| Nc1ccc(C=CC=NC[OH2+])cc1 | O | 832.8 |

### Nc1ccc(C=CC=NCl)cc1

| ion formed | atom | proton affinity (kJ/mol) |
| --- | --- | --- |
| Nc1ccc(C=CC=[NH+]Cl)cc1 | N | 942.2 |
| [NH3+]c1ccc(C=CC=NCl)cc1 | N | 862.6 |

### O=C(O)C=CC=NBr

| ion formed | atom | proton affinity (kJ/mol) |
| --- | --- | --- |
| O=C(O)C=CC=[NH+]Br | N | 852.4 |
| OC(=[OH+])C=CC=NBr | O | 794.9 |

### O=C(O)N=CC=Cc1ccc(Cl)cc1

| ion formed | atom | proton affinity (kJ/mol) |
| --- | --- | --- |
| O=C(O)[NH+]=CC=Cc1ccc(Cl)cc1 | N | 940.4 |
| OC(=[OH+])N=CC=Cc1ccc(Cl)cc1 | O | 879.1 |

### O=C(O)N=CC=Cc1ccccc1

| ion formed | atom | proton affinity (kJ/mol) |
| --- | --- | --- |
| O=C(O)[NH+]=CC=Cc1ccccc1 | N | 946.0 |
| OC(=[OH+])N=CC=Cc1ccccc1 | O | 884.2 |

### O=[N+]([O-])c1ccc(C=CC=NB(O)O)cc1

| ion formed | atom | proton affinity (kJ/mol) |
| --- | --- | --- |
| O=[N+]([O-])c1ccc(C=CC=[NH+]B(O)O)cc1 | N | 965.1 |
| O=[N+]([O-])c1ccc(C=CC=NB(O)[OH2+])cc1 | O | 783.9 |